# Effects of one substituent (calculated, isolated molecules, 298.15 K, machine-learned potential, ±2 kJ/mol)

## Addition of methanol to the carbonyl group with CO

substituent,molecule,product,reaction enthalpy (kJ/mol)
hydroxy,CC(O)C=O,COC(O)C(C)O,-58
ethynyl,C#CC(C)C=O,C#CC(C)C(O)OC,-56
4-cyanophenyl,CC(C=O)c1ccc(C#N)cc1,COC(O)C(C)c1ccc(C#N)cc1,-55
phenyl,CC(C=O)c1ccccc1,COC(O)C(C)c1ccccc1,-53
trimethylsilyl,CC(C=O)[Si](C)(C)C,COC(O)C(C)[Si](C)(C)C,-39

## Bond dissociation enthalpy

substituent,molecule,product,bond dissociation enthalpy (kJ/mol)
ethyl,CCc1ccc2ccc(CO)nc2c1,CCc1[c]cc2ccc(CO)nc2c1 + [H],472
acetoxy,CC(=O)Oc1ccc2ccc(CO)nc2c1,CC(=O)Oc1[c]cc2ccc(CO)nc2c1 + [H],478
methoxy,COc1ccc2ccc(CO)nc2c1,COc1[c]cc2ccc(CO)nc2c1 + [H],480
methoxycarbonyl,COC(=O)c1ccc2ccc(CO)nc2c1,COC(=O)c1[c]cc2ccc(CO)nc2c1 + [H],480
carboxy,O=C(O)c1ccc2ccc(CO)nc2c1,O=C(O)c1[c]cc2ccc(CO)nc2c1 + [H],480

## Deprotonation enthalpy

substituent,molecule,product,deprotonation enthalpy (kJ/mol)
carboxymethyl,COCNC(=O)NCC(=O)O,COCNC(=O)[N-]CC(=O)O,1415
4-chlorophenyl,COCNC(=O)Nc1ccc(Cl)cc1,COCNC(=O)[N-]c1ccc(Cl)cc1,1419
2-hydroxyethyl,COCNC(=O)NCCO,COCNC(=O)[N-]CCO,1450
hydroxymethyl,COCNC(=O)NCO,COCNC(=O)[N-]CO,1466
ethyl,CCNC(=O)NCOC,CC[N-]C(=O)NCOC,1497